**Tautomers (computed, gas phase, 298.15 K, ±0.02 eV)**

tautomer A	tautomer B	ΔH (A to B) (eV)	ΔG (A to B) (eV)
CS(=O)(=O)CC(=O)C=CC1CO1	CS(=O)(=O)C=C(O)C=CC1CO1	0.110	0.134
CC(C)(C)CC=Cc1cccc(C(N)=O)c1	CC(C)(C)CC=Cc1cccc(C(=N)O)c1	0.495	0.509
COC(=O)CC(C)CSC	COC(O)=CC(C)CSC	1.148	1.143
Cc1oc(C=O)cc1N(C)C	C=C1OC(C=O)C=C1N(C)C	0.659	0.669
Cc1oc(C=O)cc1N(C)C	C=c1oc(=CO)cc1N(C)C	0.654	0.687
CC(=O)c1nc(C)cs1	C=C(O)c1nc(C)cs1	0.406	0.449
CC(C)(C)C1CC=CC(=O)C1	CC(C)(C)C1C=CCC(O)=C1	0.438	0.430
CC(C)(C)C1CC=CC(=O)C1	CC(C)(C)C1C=C(O)C=CC1	0.530	0.541
CC(C)(C)C1CC=CC(=O)C1	CC(C)(C)C1C=CC=C(O)C1	0.450	0.465
CC(C)(C)C1CC=CC(=O)C1	CC(C)(C)C1C=CCC(=O)C1	0.102	0.104